Calculated positions (nm), molecules relaxed and distorted. Atoms in the order of the SMILES, hydrogens last

# C=C(/C=C/C(F)F)C1CC1

978.2 kJ/mol higher:
atom x y z
C1 0.1632 -0.1510 0.0083
C2 0.0749 -0.0649 0.0000
C3 0.0301 0.0225 -0.1475
C4 -0.0898 0.1037 -0.1344
C5 -0.1131 0.1422 -0.2475
F6 -0.2470 0.1226 -0.2985
F7 -0.1385 0.2966 -0.2011
C8 -0.0368 -0.0588 0.1076
C9 0.0215 -0.0956 0.2449
C10 -0.0061 0.0278 0.2178
H11 0.2422 -0.1309 -0.0843
H12 0.2123 -0.2058 0.0695
H13 0.1108 0.0084 -0.2134
H14 -0.1519 0.0831 -0.0544
H15 -0.0423 0.1522 -0.3432
H16 -0.1121 -0.1040 0.0939
H17 -0.0379 -0.1603 0.3071
H18 0.1328 -0.1305 0.2612
H19 -0.1247 0.0765 0.2478
H20 0.0498 0.0961 0.1951

Relaxed:
atom x y z
C1 0.1856 -0.1399 -0.0149
C2 0.0692 -0.0736 -0.0096
C3 0.0264 0.0060 -0.1248
C4 -0.0841 0.0810 -0.1290
C5 -0.1204 0.1587 -0.2499
F6 -0.2437 0.1218 -0.2949
F7 -0.1291 0.2914 -0.2203
C8 -0.0206 -0.0771 0.1088
C9 0.0328 -0.1011 0.2467
C10 -0.0160 0.0359 0.2085
H11 0.2487 -0.1340 -0.1026
H12 0.2196 -0.2008 0.0675
H13 0.0908 0.0024 -0.2121
H14 -0.1515 0.0895 -0.0448
H15 -0.0497 0.1469 -0.3318
H16 -0.1194 -0.1166 0.0885
H17 -0.0277 -0.1595 0.3142
H18 0.1393 -0.1141 0.2583
H19 -0.1092 0.0709 0.2502
H20 0.0587 0.1121 0.1921

# C=C[C@@H](C#N)N/C=C/[S@@](C)=O

Relaxed:
atom x y z
C1 -0.1840 0.1118 -0.3272
C2 -0.0707 0.1341 -0.2613
C3 -0.0430 0.0901 -0.1201
C4 -0.1613 0.0264 -0.0577
N5 -0.2528 -0.0247 -0.0088
N6 0.0734 0.0046 -0.1178
C7 0.1263 -0.0372 0.0027
C8 0.0948 0.0093 0.1240
S9 0.1879 -0.0521 0.2615
C10 0.0505 -0.1335 0.3439
O11 0.2756 -0.1598 0.2094
H12 -0.2671 0.0596 -0.2818
H13 -0.1959 0.1464 -0.4288
H14 0.0117 0.1864 -0.3078
H15 -0.0195 0.1784 -0.0598
H16 0.0757 -0.0641 -0.1914
H17 0.2031 -0.1133 -0.0044
H18 0.0205 0.0847 0.1458
H19 0.0118 -0.2100 0.2771
H20 0.0894 -0.1775 0.4354
H21 -0.0262 -0.0597 0.3672

166.5 kJ/mol higher:
atom x y z
C1 -0.1794 0.1040 -0.3248
C2 -0.0745 0.1363 -0.2635
C3 -0.0423 0.0832 -0.1207
C4 -0.1667 0.0279 -0.0587
N5 -0.2579 -0.0256 -0.0036
N6 0.0729 0.0020 -0.1214
C7 0.1206 -0.0430 -0.0069
C8 0.1001 0.0113 0.1254
S9 0.1903 -0.0506 0.2693
C10 0.0498 -0.1368 0.3448
O11 0.2741 -0.1542 0.2086
H12 -0.2724 0.0593 -0.2893
H13 -0.1930 0.1433 -0.4325
H14 0.0188 0.1893 -0.3162
H15 -0.0185 0.1732 -0.0538
H16 0.0796 -0.0610 -0.1981
H17 0.2046 -0.1191 -0.0035
H18 0.0106 0.0876 0.1445
H19 0.0157 -0.2047 0.2768
H20 0.0908 -0.1746 0.4303
H21 -0.0238 -0.0657 0.3685

# FC[C@@H]1N[C@H]1[C@H]1CO1

Relaxed:
atom x y z
F1 0.1026 0.2800 -0.1118
C2 0.1245 0.2143 0.0086
C3 0.0208 0.1088 0.0282
N4 0.0652 -0.0046 0.1112
C5 0.0390 -0.0249 -0.0314
C6 -0.0813 -0.1030 -0.0720
C7 -0.1165 -0.2283 -0.0056
O8 -0.1868 -0.1066 0.0240
H9 0.1212 0.2890 0.0878
H10 0.2234 0.1689 0.0057
H11 -0.0812 0.1425 0.0415
H12 -0.0157 -0.0381 0.1628
H13 0.1274 -0.0428 -0.0912
H14 -0.1146 -0.0879 -0.1741
H15 -0.0533 -0.2645 0.0745
H16 -0.1749 -0.3025 -0.0584

593.9 kJ/mol higher:
atom x y z
F1 0.1152 0.2720 -0.1043
C2 0.1084 0.2062 0.0019
C3 0.0229 0.1085 0.0426
N4 0.0749 -0.0039 0.0942
C5 0.0436 -0.0256 -0.0417
C6 -0.0779 -0.0997 -0.0775
C7 -0.1126 -0.2224 -0.0044
O8 -0.1799 -0.1137 0.0202
H9 0.1500 0.2754 0.0813
H10 0.2301 0.1674 0.0088
H11 -0.0694 0.1413 0.0225
H12 -0.0127 -0.0497 0.1777
H13 0.1325 -0.0387 -0.0820
H14 -0.0931 -0.0806 -0.1633
H15 -0.0483 -0.2747 0.0611
H16 -0.1740 -0.3006 -0.0506